## Computed bond dissociation enthalpy by substituent (isolated molecules, 298.15 K, from a machine-learned potential, ±2 kJ/mol)

substituent    molecule              product                        bond dissociation enthalpy (kJ/mol)
2-thienyl      CC(CF)OC(=O)Cc1cccs1  CC(CF)OC(=O)[CH]c1cccs1 + [H]  336.2
dimethylamino  CC(CF)OC(=O)CN(C)C    CC(CF)OC(=O)[CH]N(C)C + [H]    338.9
methoxy        COCC(=O)OC(C)CF       CO[CH]C(=O)OC(C)CF + [H]       367.9
acetyl         CC(=O)CC(=O)OC(C)CF   CC(=O)[CH]C(=O)OC(C)CF + [H]   387.9
carboxy        CC(CF)OC(=O)CC(=O)O   CC(CF)OC(=O)[CH]C(=O)O + [H]   389.7
2-oxopropyl    CC(=O)CCC(=O)OC(C)CF  CC(=O)C[CH]C(=O)OC(C)CF + [H]  400.5
carboxymethyl  CC(CF)OC(=O)CCC(=O)O  CC(CF)OC(=O)[CH]CC(=O)O + [H]  402.7
H              CC(=O)OC(C)CF         [CH2]C(=O)OC(C)CF + [H]        414.2

substituent       molecule         product                   bond dissociation enthalpy (kJ/mol)
hydroxy           NC(O)CO          NC(O)[CH]O + [H]          391.3
ethyl             CCC(N)CO         CCC(N)[CH]O + [H]         391.8
H                 NCCO             NC[CH]O + [H]             392.3
aminomethyl       NCC(N)CO         NCC(N)[CH]O + [H]         392.4
propargyl         C#CCC(N)CO       C#CCC(N)[CH]O + [H]       393.5
trifluoromethyl   NC(CO)C(F)(F)F   NC([CH]O)C(F)(F)F + [H]   395.1
benzyl            NC(CO)Cc1ccccc1  NC([CH]O)Cc1ccccc1 + [H]  395.4
2-hydroxyethyl    NC(CO)CCO        NC([CH]O)CCO + [H]        397.7
chloro            NC(Cl)CO         NC(Cl)[CH]O + [H]         401.4
trifluoromethoxy  NC(CO)OC(F)(F)F  NC([CH]O)OC(F)(F)F + [H]  409.6

substituent      molecule                 product                          bond dissociation enthalpy (kJ/mol)
bromo            OC(CBr)CC1CC1            O[C](CBr)CC1CC1 + [H]            376.7
acetoxy          CC(=O)OCC(O)CC1CC1       CC(=O)OC[C](O)CC1CC1 + [H]       380.5
methylsulfonyl   CS(=O)(=O)CC(O)CC1CC1    CS(=O)(=O)C[C](O)CC1CC1 + [H]    383.1
dimethylamino    CN(C)CC(O)CC1CC1         CN(C)C[C](O)CC1CC1 + [H]         385.5
tert-butyl       CC(C)(C)CC(O)CC1CC1      CC(C)(C)C[C](O)CC1CC1 + [H]      386.4
aminomethyl      NCCC(O)CC1CC1            NCC[C](O)CC1CC1 + [H]            387.9
acetamido        CC(=O)NCC(O)CC1CC1       CC(=O)NC[C](O)CC1CC1 + [H]       388.8
carbamoyl        NC(=O)CC(O)CC1CC1        NC(=O)C[C](O)CC1CC1 + [H]        388.9
methylthio       CSCC(O)CC1CC1            CSC[C](O)CC1CC1 + [H]            389.0
chloro           OC(CCl)CC1CC1            O[C](CCl)CC1CC1 + [H]            390.1
hydroxymethyl    OCCC(O)CC1CC1            OCC[C](O)CC1CC1 + [H]            390.3
benzyl           OC(CCc1ccccc1)CC1CC1     O[C](CCc1ccccc1)CC1CC1 + [H]     390.4
mercapto         OC(CS)CC1CC1             O[C](CS)CC1CC1 + [H]             390.6
isopropyl        CC(C)CC(O)CC1CC1         CC(C)C[C](O)CC1CC1 + [H]         390.6
amino            NCC(O)CC1CC1             NC[C](O)CC1CC1 + [H]             391.4
nitro            O=[N+]([O-])CC(O)CC1CC1  O=[N+]([O-])C[C](O)CC1CC1 + [H]  391.6
H                CC(O)CC1CC1              C[C](O)CC1CC1 + [H]              391.7
acetyl           CC(=O)CC(O)CC1CC1        CC(=O)C[C](O)CC1CC1 + [H]        392.3
vinyl            C=CCC(O)CC1CC1           C=CC[C](O)CC1CC1 + [H]           392.3
peroxycarboxy    O=C(CC(O)CC1CC1)OO       O=C(C[C](O)CC1CC1)OO + [H]       392.6
methyl           CCC(O)CC1CC1             CC[C](O)CC1CC1 + [H]             392.9
methoxycarbonyl  COC(=O)CC(O)CC1CC1       COC(=O)C[C](O)CC1CC1 + [H]       393.0
cyclopropyl      OC(CC1CC1)CC1CC1         O[C](CC1CC1)CC1CC1 + [H]         393.3
formyl           O=CCC(O)CC1CC1           O=CC[C](O)CC1CC1 + [H]           393.3
trifluoromethyl  OC(CC1CC1)CC(F)(F)F      O[C](CC1CC1)CC(F)(F)F + [H]      394.0
hydroxy          OCC(O)CC1CC1             OC[C](O)CC1CC1 + [H]             394.5
phenyl           OC(Cc1ccccc1)CC1CC1      O[C](Cc1ccccc1)CC1CC1 + [H]      394.6
hydroperoxy      OOCC(O)CC1CC1            OOC[C](O)CC1CC1 + [H]            395.1
carboxy          O=C(O)CC(O)CC1CC1        O=C(O)C[C](O)CC1CC1 + [H]        395.5
cyano            N#CCC(O)CC1CC1           N#CC[C](O)CC1CC1 + [H]           395.5
methoxy          COCC(O)CC1CC1            COC[C](O)CC1CC1 + [H]            395.6
sulfooxy         O=S(=O)(O)OCC(O)CC1CC1   O=S(=O)(O)OC[C](O)CC1CC1 + [H]   395.7
fluoro           OC(CF)CC1CC1             O[C](CF)CC1CC1 + [H]             396.5
ethynyl          C#CCC(O)CC1CC1           C#CC[C](O)CC1CC1 + [H]           396.9
ethyl            CCCC(O)CC1CC1            CCC[C](O)CC1CC1 + [H]            398.6